Computed acidities (isolated molecules, 298.15 K, from a machine-learned potential, ±0.02 eV)

**C=CCC(C)S**

| ion formed | atom | deprotonation enthalpy (eV) |
| --- | --- | --- |
| C=CCC(C)[S-] | S | 15.217 |

**C=CCC(C)[N+](=O)[O-]**

| ion formed | atom | deprotonation enthalpy (eV) |
| --- | --- | --- |
| C=CC[C-](C)[N+](=O)[O-] | C | 15.374 |

**CC(=O)C(C)CBr**

| ion formed | atom | deprotonation enthalpy (eV) |
| --- | --- | --- |
| [CH2-]C(=O)C(C)CBr | C | 15.535 |

**CC(=O)C(C)CC(C)C**

| ion formed | atom | deprotonation enthalpy (eV) |
| --- | --- | --- |
| [CH2-]C(=O)C(C)CC(C)C | C | 15.790 |
| CC(=O)[C-](C)CC(C)C | C | 15.934 |

**CC(=O)C(C)CC1CC1**

| ion formed | atom | deprotonation enthalpy (eV) |
| --- | --- | --- |
| [CH2-]C(=O)C(C)CC1CC1 | C | 15.824 |
| CC(=O)[C-](C)CC1CC1 | C | 16.006 |